## Enthalpies of homolysis, computed (gas phase, 298.15 K, from a machine-learned potential, ±0.5 kcal/mol)

### Cc1ccc(CCO)o1

| bond | radicals formed | enthalpy of homolysis (kcal/mol) |
| --- | --- | --- |
| C-H | Cc1c[c]c(CCO)o1 + hydrogen atom ([H]) | 119.8 |
| C-H | Cc1[c]cc(CCO)o1 + hydrogen atom ([H]) | 119.8 |
| C-C | Cc1cc[c]o1 + [CH2]CO | 113.4 |
| C-C | methyl radical ([CH3]) + OCCc1cc[c]o1 | 113.0 |
| O-H | Cc1ccc(CC[O])o1 + hydrogen atom ([H]) | 106.1 |
| C-O | [CH2]Cc1ccc(C)o1 + hydroxyl radical ([OH]) | 96.0 |
| C-H | Cc1ccc(C[CH]O)o1 + hydrogen atom ([H]) | 95.5 |
| C-H | [CH2]c1ccc(CCO)o1 + hydrogen atom ([H]) | 86.7 |
| C-H | Cc1ccc([CH]CO)o1 + hydrogen atom ([H]) | 86.1 |
| C-C | [CH2]c1ccc(C)o1 + [CH2]O | 72.1 |

### CC(=O)OCOc1cccc(C)c1

| bond | radicals formed | enthalpy of homolysis (kcal/mol) |
| --- | --- | --- |
| C-H | CC(=O)OCOc1cc[c]c(C)c1 + hydrogen atom ([H]) | 113.5 |
| C-H | CC(=O)OCOc1[c]ccc(C)c1 + hydrogen atom ([H]) | 113.3 |
| C-H | CC(=O)OCOc1[c]c(C)ccc1 + hydrogen atom ([H]) | 112.9 |
| C-H | CC(=O)OCOc1c[c]cc(C)c1 + hydrogen atom ([H]) | 112.4 |
| C-C | CC(=O)OCOc1c[c]ccc1 + methyl radical ([CH3]) | 103.1 |
| C-O | CC(=O)OC[O] + Cc1c[c]ccc1 | 99.6 |
| C-H | CC(=O)O[CH]Oc1cccc(C)c1 + hydrogen atom ([H]) | 99.0 |
| C-H | [CH2]C(=O)OCOc1cccc(C)c1 + hydrogen atom ([H]) | 98.8 |
| C-O | acetyl radical (C[C]=O) + Cc1cccc(OC[O])c1 | 97.2 |
| C-C | methyl radical ([CH3]) + Cc1cccc(OCO[C]=O)c1 | 94.0 |
| C-H | [CH2]c1cccc(OCOC(C)=O)c1 + hydrogen atom ([H]) | 89.5 |
| C-O | CC([O])=O + [CH2]Oc1cccc(C)c1 | 89.4 |
| C-O | [CH2]OC(C)=O + Cc1cccc([O])c1 | 68.6 |